Bonds broken and formed (computed, isolated molecules, 298.15 K, bond dissociation enthalpies in kJ/mol, from a machine-learned potential, ±1.8 kJ/mol)

OCC(Cl)CO + N (ammonia) → NCC(Cl)CO + O (water): ΔH -15 kJ/mol
  broken: C-O in OCC(Cl)CO 393, N-H in N (ammonia) 449
  formed: C-N in NCC(Cl)CO 361, O-H in O (water) 496

[O-][O+]=CC(F)F + F (hydrogen fluoride) → FF (fluorine) + [O-][O+]=CCF: ΔH 463 kJ/mol
  broken: F-C in [O-][O+]=CC(F)F 339, F-H in F (hydrogen fluoride) 570
  formed: F-F in FF (fluorine) 160, C-H in [O-][O+]=CCF 286

C1=CC1 + CCl (chloromethane) → C (methane) + ClC1=CC1: ΔH -15 kJ/mol
  broken: H-C in C1=CC1 456, C-Cl in CCl (chloromethane) 350
  formed: H-C in C (methane) 438, C-Cl in ClC1=CC1 383

CC1CCCO1 + N (ammonia) → NC1CCCO1 + C (methane): ΔH 5 kJ/mol
  broken: C-C in CC1CCCO1 360, N-H in N (ammonia) 449
  formed: C-N in NC1CCCO1 366, C-H in C (methane) 438

OCC1CCCC1Br + C (methane) → CCO (ethanol) + BrC1CCCC1 (bromocyclopentane): ΔH 22 kJ/mol
  broken: C-C in OCC1CCCC1Br 340, C-H in C (methane) 438
  formed: C-C in CCO (ethanol) 364, C-H in BrC1CCCC1 (bromocyclopentane) 392